Calculated enthalpies of isomers (gas phase, 298.15 K)

C9H17NO2 (±0.2 kcal/mol):

isomer: enthalpy above the lowest of these (kcal/mol)
CN(C)[C@H]1CCCC[C@@H]1C(=O)O: 1.7
CN(C)[C@H]1CCCC[C@H]1C(=O)O: 0.0

C10H10F4N2O (±0.7 kcal/mol):

N[C@H](C(=O)NCF)c1ccc(C(F)(F)F)cc1: 1.8
N[C@H](C(=O)NCC(F)(F)F)c1ccc(F)cc1: 1.8
CC(=O)N[C@H](N)c1cc(C(F)(F)F)ccc1F: 0.6
N[C@H](F)C(=O)NCc1ccc(C(F)(F)F)cc1: 0.0

C12H11NO2 (±0.2 kcal/mol):

CC#C[C@H]1COC(=O)[C@@H]1c1ccncc1: 0.0
CC#C[C@H]1COC(=O)[C@H]1c1ccncc1: 1.0

C11H14N2O (±0.2 kcal/mol):

CC(=O)NC/N=C/Cc1ccccc1: 0.0
CC(=O)NC/N=C\Cc1ccccc1: 3.7

C5H10O3S (±0.19 kcal/mol):

CS(=O)(=O)C/C=C/CO: 1.5
CS(=O)(=O)C/C=C\CO: 0.0

C7H6BF4N3O3 (±0.3 kcal/mol):

N#C[C@H]1C[C@](C#N)(OC(F)(F)F)N(B(O)O)[C@H]1F: 1.0
N#C[C@H]1C[C@@](C#N)(OC(F)(F)F)N(B(O)O)[C@@H]1F: 1.1
N#C[C@H]1C[C@@](C#N)(OC(F)(F)F)N(B(O)O)[C@H]1F: 0.0
N#C[C@H]1C[C@](C#N)(OC(F)(F)F)N(B(O)O)[C@@H]1F: 1.8